Geometry (calculated, isolated molecules, Å, at the energy minimum)

**COC(=O)[C@@H](Cc1ccccc1)N=O, C10H11NO3**

Rotational constants (GHz): 1.206, 0.431, 0.368

25
C10H11NO3
C 1.5275 3.2646 0.9561
O 1.1577 1.9646 1.4358
C 1.4619 0.9633 0.6067
O 1.9622 1.1034 -0.4783
C 1.1385 -0.3729 1.2336
C 0.8432 -1.4620 0.2072
C -0.4872 -1.2497 -0.4645
C -0.5775 -0.5756 -1.6815
C -1.8156 -0.3652 -2.2802
C -2.9766 -0.8232 -1.6678
C -2.8954 -1.4942 -0.4521
C -1.6574 -1.7042 0.1437
N 2.2880 -0.8671 2.0765
O 3.2542 -0.1513 2.0744
H 1.2372 3.9560 1.7379
H 1.0032 3.4847 0.0303
H 2.5992 3.3038 0.7813
H 0.3116 -0.2767 1.9390
H 1.6473 -1.4671 -0.5278
H 0.8519 -2.4195 0.7291
H 0.3253 -0.2112 -2.1526
H -1.8723 0.1543 -3.2264
H -3.9375 -0.6612 -2.1348
H -3.7926 -1.8579 0.0285
H -1.5971 -2.2357 1.0856

**C[C@@H](N=O)C1CC1, C5H9NO**

Rotational constants (GHz): 4.016, 2.098, 1.520

16
C5H9NO
C 1.8664 -0.4356 -0.5290
C 0.6467 -0.3772 0.3726
N 1.1061 0.0674 1.7188
O 0.8205 -0.7006 2.6058
C -0.3642 0.6355 -0.0906
C -1.7769 0.5302 0.4034
C -1.4514 0.1824 -1.0228
H 1.5586 -0.6861 -1.5426
H 2.3661 0.5320 -0.5479
H 2.5770 -1.1846 -0.1840
H 0.1761 -1.3570 0.4874
H 0.0295 1.6312 -0.2442
H -2.3176 1.4439 0.5938
H -2.0040 -0.2837 1.0766
H -1.7670 0.8636 -1.7975
H -1.4661 -0.8615 -1.2999

**C#CCC(=O)CC(=O)S, C6H6O2S**

Rotational constants (GHz): 1.844, 1.032, 0.792

15
C6H6O2S
C 1.1145 -1.5022 -1.7270
C 0.0798 -1.3783 -1.1224
C -1.1480 -1.2036 -0.3550
C -0.9282 -0.6018 1.0276
O -1.6601 -0.8812 1.9442
C 0.2328 0.3566 1.2082
C 0.1943 1.4942 0.2105
O -0.7961 1.8168 -0.3916
S 1.7531 2.3371 0.0543
H 2.0181 -1.6192 -2.2719
H -1.8131 -0.5183 -0.8847
H -1.6725 -2.1476 -0.2225
H 0.1817 0.7736 2.2134
H 1.1743 -0.1849 1.1030
H 1.2695 3.2588 -0.7864

**CN(/C=C/CCO)C[N+](=O)[O-], C6H12N2O3**

Rotational constants (GHz): 1.699, 0.648, 0.524

23
C6H12N2O3
C 2.0539 -0.9909 -0.4747
N 0.6728 -1.1862 -0.8656
C -0.1701 -0.0731 -0.8413
C 0.1884 1.1912 -0.5956
C -0.8155 2.3001 -0.5398
C -1.1437 2.6574 0.9078
O -1.7344 1.5756 1.6002
C 0.0926 -2.4200 -0.5536
N -0.2028 -2.6201 0.9520
O -0.5097 -3.7502 1.2860
O -0.1204 -1.6508 1.6869
H 2.5890 -1.9311 -0.5873
H 2.1407 -0.6500 0.5607
H 2.5121 -0.2527 -1.1298
H -1.2042 -0.3067 -1.0676
H 1.2125 1.4295 -0.3362
H -0.4392 3.1911 -1.0472
H -1.7376 1.9983 -1.0388
H -0.2370 2.9986 1.4191
H -1.8699 3.4674 0.9385
H -1.1321 0.8265 1.5464
H -0.8812 -2.5444 -1.0208
H 0.7358 -3.2593 -0.7991

**C#CCCOS(C)(=O)=O, C5H8O3S**

Rotational constants (GHz): 3.913, 0.693, 0.682

17
C5H8O3S
C -3.4058 -2.0672 0.8662
C -2.3833 -1.6852 0.3565
C -1.1290 -1.1982 -0.2104
C -0.3829 -0.3705 0.8269
O 0.9370 -0.0068 0.3629
S 1.0236 1.1199 -0.7487
C 2.6526 1.6691 -0.4048
O 0.9987 0.5147 -2.0374
O 0.0797 2.1433 -0.4381
H -4.3139 -2.4091 1.2969
H -1.3283 -0.5958 -1.0965
H -0.5056 -2.0365 -0.5203
H -0.9322 0.5337 1.0792
H -0.1988 -0.9504 1.7257
H 3.3261 0.8226 -0.4924
H 2.8844 2.4183 -1.1569
H 2.6778 2.0983 0.5910